Computed positions (Å), a relaxed molecule. Atoms in the order of the SMILES, hydrogens last

22
C7H10O5
C 2.839 0.394 -1.214
C 1.769 1.004 -0.713
C 0.738 0.256 0.056
O 0.475 0.957 1.248
C -0.201 0.246 2.194
C -0.434 1.084 3.412
O -0.539 -0.893 2.039
O -0.505 0.240 -0.661
C -0.748 -0.861 -1.382
O 0.031 -1.763 -1.553
C -2.139 -0.851 -1.961
O -2.337 -1.955 -2.797
H 2.992 -0.667 -1.067
H 3.578 0.933 -1.787
H 1.585 2.059 -0.861
H 1.031 -0.769 0.263
H -0.959 1.994 3.134
H -1.012 0.517 4.134
H 0.523 1.372 3.841
H -2.282 0.078 -2.514
H -2.842 -0.854 -1.123
H -1.563 -2.522 -2.686

SMILES: C=C[C@@H](OC(C)=O)OC(=O)CO